Distorted molecules: calculated positions (Å) and forces (eV/Å, ±0.009); atoms in the order of the SMILES, hydrogens last

C=C[C@@H](OC/C=C\[C@@H]1CO1)Oc1ccccc1:

Energy above the relaxed shape: 2.344 eV

atom x y z Fx Fy Fz
C1 3.119 1.513 1.573 5.120 -0.580 2.251
C2 2.383 0.576 2.063 -0.265 -3.851 3.470
C3 0.999 0.252 1.676 -0.773 -2.645 0.093
O4 0.172 0.262 2.836 0.617 -0.243 -1.319
C5 -1.028 -0.527 2.662 -0.664 2.444 2.494
C6 -2.007 0.035 1.678 -0.336 -1.268 -1.678
C7 -2.369 -0.655 0.503 2.774 2.556 5.067
C8 -1.731 -1.841 0.002 -3.360 1.497 -0.235
C9 -1.558 -2.008 -1.393 0.470 0.671 -0.407
O10 -2.710 -2.546 -0.843 -0.360 -0.761 -0.055
O11 0.529 1.149 0.768 -1.260 2.129 0.933
C12 0.513 0.967 -0.536 -0.921 1.432 -0.686
C13 -0.374 1.765 -1.291 1.303 -1.590 0.275
C14 -0.307 1.531 -2.638 -3.601 1.296 -3.952
C15 0.413 0.576 -3.377 2.115 -0.401 4.507
C16 1.339 -0.125 -2.518 -1.208 0.660 -1.471
C17 1.384 0.130 -1.149 1.170 -1.759 -0.311
H18 4.228 1.572 1.929 -2.189 0.021 -0.514
H19 2.917 2.124 0.810 -1.265 2.201 -2.646
H20 2.776 -0.160 2.921 -0.747 1.856 -1.991
H21 0.898 -0.808 1.179 0.477 1.443 0.935
H22 -0.799 -1.537 2.520 0.520 -1.519 -0.490
H23 -1.414 -0.425 3.728 -0.072 -0.356 -1.360
H24 -2.395 1.052 1.943 0.105 -1.188 -0.540
H25 -3.040 -0.122 -0.032 -2.065 1.043 -2.271
H26 -1.376 -2.460 0.708 1.882 -2.103 1.936
H27 -1.658 -1.139 -1.986 -0.153 0.693 -0.807
H28 -0.786 -2.658 -1.620 1.195 -1.405 -1.031
H29 -1.104 2.399 -0.834 -0.062 0.317 0.094
H30 -1.124 2.056 -3.292 1.573 -0.582 1.337
H31 0.379 0.388 -4.411 -0.308 0.092 -0.917
H32 1.968 -0.879 -2.945 0.395 -0.242 -0.044
H33 2.073 -0.407 -0.485 -0.105 0.144 -0.670

Bond to hydrogen, length, relaxed length, force on H away from its neighbour:
C1–H18 1.166 1.080 -2.237
C1–H19 0.998 1.081 3.626
C2–H20 1.197 1.082 -2.814
C3–H21 1.175 1.099 -1.738
C5–H22 1.045 1.093 1.648
C5–H23 1.138 1.090 -1.281
C6–H24 1.120 1.084 -1.243
C7–H25 1.010 1.084 3.125
C8–H26 1.004 1.082 3.324
C9–H27 1.057 1.084 1.037
C9–H28 1.034 1.082 2.001
C13–H29 1.069 1.081 0.270
C14–H30 1.171 1.080 -2.105
C15–H31 1.052 1.080 0.895
C16–H32 1.071 1.081 0.420
C17–H33 1.097 1.080 -0.542

C#CC/N=C\C=C\N:

Energy above the relaxed shape: 4.942 eV

atom x y z Fx Fy Fz
C1 0.739 -2.641 -1.076 1.690 2.857 1.858
C2 1.302 -1.823 -0.405 2.845 1.437 1.569
C3 2.254 -0.766 0.284 -17.597 4.196 -2.447
N4 1.829 0.504 -0.500 14.721 -5.893 0.405
C5 0.806 1.008 -0.567 -10.231 3.333 3.001
C6 -0.386 0.590 0.286 -0.988 1.204 -2.435
C7 -1.370 1.515 0.030 -4.378 -5.940 5.175
N8 -2.744 1.250 0.760 4.468 -2.726 0.466
H9 0.301 -3.410 -1.477 -2.238 -3.475 -2.121
H10 3.027 -1.121 0.532 12.188 -3.843 1.231
H11 1.846 -0.697 1.380 -0.109 0.369 -1.631
H12 0.702 2.008 -0.991 -0.155 -0.137 -0.652
H13 -0.527 -0.482 0.728 0.161 2.537 -0.741
H14 -1.529 2.398 -0.426 0.910 2.748 -1.826
H15 -2.882 0.205 0.939 0.483 2.141 -0.351
H16 -3.556 1.577 0.364 -1.768 1.193 -1.500

Bond to hydrogen, length, relaxed length, force on H away from its neighbour:
C1–H9 0.972 1.062 4.635
C3–H10 0.886 1.088 12.517
C3–H11 1.172 1.095 -1.466
C5–H12 1.091 1.089 0.143
C6–H13 1.168 1.082 -2.628
C7–H14 1.006 1.083 3.095
N8–H15 1.069 1.004 -2.214
N8–H16 0.961 1.002 2.519

N=C(CC(F)(F)F)OCCl:

Energy above the relaxed shape: 2.794 eV

atom x y z Fx Fy Fz
N1 -1.055 0.775 0.945 -6.260 -12.617 -8.761
C2 -0.343 -0.106 0.318 2.827 4.264 4.720
C3 1.234 -0.046 0.540 -0.955 -1.559 0.956
C4 1.784 1.016 -0.259 3.554 5.987 -2.316
F5 1.568 1.083 -1.663 0.297 -1.196 3.257
F6 3.227 1.053 -0.077 -3.165 -0.375 -0.619
F7 1.406 2.361 0.122 0.411 -3.140 -0.268
O8 -0.691 -1.150 -0.313 -2.547 -1.507 -2.321
C9 -2.178 -1.141 -0.652 1.835 -3.159 2.932
Cl10 -2.450 -2.649 -1.582 0.132 1.094 0.164
H11 -0.734 1.428 1.362 6.045 10.193 6.440
H12 1.539 0.107 1.659 -0.774 -0.117 -2.237
H13 1.753 -0.949 0.163 -0.494 0.237 0.325
H14 -2.345 -0.243 -1.177 -0.739 0.776 -0.429
H15 -2.600 -1.365 0.385 -0.166 1.119 -1.843

Bond to hydrogen, length, relaxed length, force on H away from its neighbour:
N1–H11 0.839 1.013 13.452
C3–H12 1.170 1.088 -2.357
C3–H13 1.108 1.086 -0.535
C9–H14 1.054 1.085 0.992
C9–H15 1.142 1.085 -1.832

COOC(=O)CC#N:

Energy above the relaxed shape: 0.200 eV

atom x y z Fx Fy Fz
C1 -0.687 1.432 1.182 -0.929 1.012 -0.029
O2 0.345 0.496 1.066 0.336 -0.142 -0.031
O3 1.092 0.935 -0.098 0.265 -1.388 -0.909
C4 1.211 -0.145 -0.997 0.151 1.477 -0.638
O5 1.815 0.043 -2.023 -0.506 -0.263 1.298
C6 0.495 -1.433 -0.629 1.576 -0.821 -0.608
C7 -0.930 -1.272 -0.561 3.555 -0.497 -0.100
N8 -2.047 -1.172 -0.539 -4.258 0.442 0.103
H9 -1.392 1.404 0.330 0.366 -0.223 0.386
H10 -1.212 1.173 2.106 0.133 -0.031 -0.207
H11 -0.290 2.455 1.262 -0.007 -0.376 0.074
H12 0.890 -1.788 0.331 -0.239 0.028 -0.236
H13 0.784 -2.167 -1.437 -0.445 0.781 0.898

Bond to hydrogen, length, relaxed length, force on H away from its neighbour:
C1–H9 1.106 1.088 -0.525
C1–H10 1.094 1.088 -0.231
C1–H11 1.100 1.087 -0.347
C6–H12 1.097 1.088 -0.302
C6–H13 1.129 1.086 -1.264

C[Si](C)(C)C(=O)CCC(=O)F:

Energy above the relaxed shape: 11.765 eV

atom x y z Fx Fy Fz
C1 1.582 1.700 -1.233 1.678 1.638 -5.266
Si2 1.216 0.910 0.238 -3.506 -1.673 4.334
C3 0.884 2.107 1.756 26.017 -24.329 4.229
C4 2.319 -0.710 0.770 -3.391 1.662 -5.806
C5 -0.802 0.303 0.100 3.913 -2.303 -3.970
O6 -1.642 0.402 0.888 -3.291 1.706 4.469
C7 -1.170 -0.709 -1.018 8.949 1.398 -2.726
C8 -2.162 -1.601 -0.882 -14.744 -0.629 -0.754
C9 -2.670 -2.544 0.259 10.276 4.519 -1.449
O10 -1.609 -2.733 0.880 -3.628 -2.393 1.796
F11 -3.886 -2.744 0.423 -2.303 -1.355 1.024
H12 0.991 2.619 -1.453 0.631 -0.342 0.667
H13 2.698 1.930 -1.195 -1.261 0.139 -0.403
H14 1.401 1.135 -2.230 0.519 0.362 1.782
H15 0.669 1.355 2.512 -0.198 0.568 0.327
H16 2.152 2.530 2.014 -3.999 -0.925 -0.509
H17 0.388 2.666 1.636 -20.909 23.795 -4.770
H18 3.253 -0.185 0.794 0.699 -0.691 0.778
H19 1.577 -0.930 1.530 0.957 -0.995 0.436
H20 2.070 -1.233 -0.496 1.007 1.018 4.293
H21 -0.372 -1.549 -0.962 0.830 1.777 -0.110
H22 -0.964 -0.254 -2.133 -0.933 -1.145 2.651
H23 -2.553 -2.108 -1.754 0.718 -0.097 -0.947
H24 -3.231 -0.816 -0.859 1.963 -1.705 -0.071

Bond to hydrogen, length, relaxed length, force on H away from its neighbour:
C1–H12 1.115 1.091 -0.748
C1–H13 1.140 1.092 -1.220
C1–H14 1.160 1.091 -1.789
C3–H15 1.088 1.089 -0.126
C3–H16 1.361 1.090 -4.109
C3–H17 0.757 1.090 32.032
C4–H18 1.072 1.091 0.288
C4–H19 1.085 1.090 -0.147
C4–H20 1.392 1.090 -4.466
C7–H21 1.160 1.092 -0.721
C7–H22 1.222 1.093 -3.003
C8–H23 1.082 1.090 0.549
C8–H24 1.326 1.089 -2.592

C=C[C@@H](SC#N)c1ccc(C#N)cc1:

Energy above the relaxed shape: 3.029 eV

atom x y z Fx Fy Fz
C1 0.006 -3.034 -1.296 -3.788 -8.803 -6.292
C2 0.490 -2.144 -0.664 3.552 10.012 8.609
C3 -0.416 -1.235 0.349 5.632 1.041 -0.675
S4 -0.122 -1.626 2.186 -0.079 0.228 -1.791
C5 -0.447 -3.249 1.930 -1.933 -5.046 1.069
N6 -0.832 -4.402 1.963 1.722 4.490 -0.408
C7 -0.177 0.274 0.123 2.115 -3.385 1.310
C8 -1.197 1.076 -0.124 -2.593 2.644 -2.076
C9 -0.987 2.467 -0.346 0.430 -0.127 -0.056
C10 0.289 3.011 -0.160 0.580 -1.237 0.753
C11 0.508 4.436 -0.281 -2.245 -20.495 2.377
N12 0.606 5.461 -0.416 2.076 20.062 -2.520
C13 1.381 2.128 0.240 -2.111 1.577 -1.141
C14 1.116 0.768 0.277 1.332 1.337 1.276
H15 -1.038 -3.324 -1.243 0.056 0.096 -0.123
H16 0.655 -3.657 -1.926 -0.506 0.163 0.130
H17 1.538 -1.876 -0.558 -0.053 -0.205 -0.487
H18 -1.334 -1.456 0.065 -4.605 -1.036 -0.540
H19 -2.170 0.654 -0.413 0.311 0.257 0.587
H20 -1.785 3.111 -0.717 0.103 -0.241 0.308
H21 2.308 2.654 0.443 0.162 -0.722 0.042
H22 1.936 0.191 0.684 -0.157 -0.608 -0.355

Bond to hydrogen, length, relaxed length, force on H away from its neighbour:
C1–H15 1.085 1.082 -0.086
C1–H16 1.098 1.079 -0.466
C2–H17 1.087 1.082 -0.149
C3–H18 0.986 1.088 4.675
C8–H19 1.099 1.081 -0.528
C9–H20 1.090 1.080 -0.322
C13–H21 1.085 1.080 -0.204
C14–H22 1.082 1.081 0.072

COCCOCCCO:

Energy above the relaxed shape: 4.901 eV

atom x y z Fx Fy Fz
C1 1.985 2.601 0.360 1.233 6.661 -2.912
O2 1.037 1.726 0.645 -0.231 -2.593 0.512
C3 1.699 0.623 1.257 -2.291 -3.311 0.921
C4 0.521 -0.490 1.539 -4.243 11.802 -6.808
O5 0.027 -0.884 0.263 8.514 3.697 0.635
C6 -0.904 -1.707 0.226 -10.019 -0.347 2.575
C7 -1.503 -1.785 -1.123 -4.571 -1.484 1.555
C8 -1.949 -0.499 -1.857 -5.064 -3.753 3.322
O9 -0.910 0.140 -2.229 6.041 4.696 -0.436
H10 2.628 3.042 1.104 -0.479 -0.083 1.643
H11 2.749 2.369 -0.316 0.947 -1.821 -1.534
H12 1.628 3.602 -0.251 -0.128 -2.381 1.720
H13 2.497 0.011 0.707 -0.926 1.605 0.017
H14 2.086 0.944 2.228 0.160 -0.067 -0.086
H15 -0.424 0.156 1.968 2.173 -1.541 -0.426
H16 0.777 -1.130 2.130 2.888 -7.838 6.298
H17 -0.951 -2.617 0.854 0.868 0.007 -0.568
H18 -1.860 -1.017 0.783 1.325 -1.836 -0.407
H19 -0.893 -2.412 -1.618 2.269 -1.616 -2.955
H20 -2.429 -2.479 -0.960 1.195 1.239 -0.286
H21 -2.736 0.060 -1.148 1.574 -0.780 -1.156
H22 -2.563 -0.849 -2.718 0.519 0.472 0.273
H23 -0.294 0.375 -1.442 -1.756 -0.727 -1.897

Bond to hydrogen, length, relaxed length, force on H away from its neighbour:
C1–H10 1.078 1.094 0.814
C1–H11 1.046 1.095 2.087
C1–H12 1.226 1.084 -2.764
C3–H13 1.146 1.096 -1.510
C3–H14 1.093 1.098 -0.039
C4–H15 1.222 1.096 -2.644
C4–H16 0.908 1.096 10.438
C6–H17 1.107 1.095 -0.365
C6–H18 1.304 1.098 -2.117
C7–H19 1.005 1.091 3.840
C7–H20 1.169 1.092 -1.723
C8–H21 1.198 1.098 -2.083
C8–H22 1.114 1.089 -0.645
O9–H23 1.027 0.963 -2.674

CN(C)c1ccc(CC#N)o1:

Energy above the relaxed shape: 1.835 eV

atom x y z Fx Fy Fz
C1 -2.099 -1.175 0.896 -7.453 3.162 -1.154
N2 -1.739 0.179 0.612 1.041 0.246 0.272
C3 -2.691 0.982 -0.007 -2.461 1.467 -3.718
C4 -0.489 0.275 0.072 0.184 1.055 -0.512
C5 0.054 1.058 -0.913 -3.735 2.458 -1.849
C6 1.405 0.865 -0.994 1.977 -3.529 2.829
C7 1.658 -0.123 -0.027 -0.370 0.646 0.314
C8 2.902 -0.843 0.461 -2.506 -1.970 -0.812
C9 4.044 -0.435 -0.286 5.751 1.257 -4.874
N10 4.990 -0.142 -1.009 -4.887 -1.384 3.883
O11 0.442 -0.466 0.673 2.750 0.312 -1.243
H12 -2.388 -1.648 -0.028 0.100 -0.750 -0.329
H13 -1.409 -1.622 1.408 3.727 -2.710 2.843
H14 -3.123 -1.044 1.516 2.333 -0.813 -1.078
H15 -2.438 2.049 -0.070 0.403 -0.381 0.428
H16 -2.987 0.770 -1.166 1.166 -0.200 2.016
H17 -3.698 0.954 0.394 0.153 -0.366 0.893
H18 -0.503 1.785 -1.594 0.652 -1.333 1.313
H19 2.173 1.182 -1.643 0.328 0.642 -0.619
H20 2.660 -1.982 0.400 0.887 1.745 -0.195
H21 3.127 -0.678 1.473 -0.038 0.447 1.594

Bond to hydrogen, length, relaxed length, force on H away from its neighbour:
C1–H12 1.078 1.095 0.585
C1–H13 0.969 1.085 5.409
C1–H14 1.204 1.087 -2.627
C3–H15 1.098 1.088 -0.302
C3–H16 1.215 1.098 -2.173
C3–H17 1.084 1.088 0.198
C5–H18 1.141 1.075 -1.951
C6–H19 1.054 1.075 0.813
C8–H20 1.166 1.092 -1.878
C8–H21 1.050 1.091 1.599